**Proton affinities (calculated, isolated molecules, 298.15 K, ±0.02 eV)**

**C=CC(S)SC=CSC**

ion formed	atom	proton affinity (eV)
C=CC(S)[SH+]C=CSC	S	8.861
C=CC(S)SC=C[SH+]C	S	8.820
C=CC([SH2+])SC=CSC	S	8.442

**O=[N+]([O-])C1CCCC(c2ccccc2)N1**

ion formed	atom	proton affinity (eV)
O=[N+]([O-])C1CCCC(c2ccccc2)[NH2+]1	N	9.301

**C#CC1CCN(C(C)=O)CC1**

ion formed	atom	proton affinity (eV)
C#CC1CCN(C(C)=[OH+])CC1	O	9.591

**Nc1ccc(C(O)C=CCO)cc1**

ion formed	atom	proton affinity (eV)
Nc1ccc(C([OH2+])C=CCO)cc1	O	9.301
[NH3+]c1ccc(C(O)C=CCO)cc1	N	9.296

**Cc1ccncc1**

ion formed	atom	proton affinity (eV)
Cc1cc[nH+]cc1	N	9.821

**CC(=O)NCCCCC1CC1**

ion formed	atom	proton affinity (eV)
CC(=[OH+])NCCCCC1CC1	O	9.435

**OC(CC1CC1)C(O)C1CC1**

ion formed	atom	proton affinity (eV)
OC(C([OH2+])CC1CC1)C1CC1	O	8.936
OC(CC1CC1)C([OH2+])C1CC1	O	8.885

**Nc1c[nH]c(Cc2ccccc2)n1**

ion formed	atom	proton affinity (eV)
Nc1c[nH]c(Cc2ccccc2)[nH+]1	N	10.223
[NH3+]c1c[nH]c(Cc2ccccc2)n1	N	9.473